# Calculated geometry of CC(C)(C)/C(CBr)=N/O, C6H12BrNO (isolated molecules, Å, at the energy minimum)

Rotational constants (GHz): 1.637, 0.727, 0.592

21
CC(C)(C)/C(CBr)=N/O
Br 0.163 1.521 -2.906
H -0.877 2.038 0.025
O 1.384 -1.531 -2.279
C -1.362 1.100 0.295
H -1.939 1.272 1.204
H 1.300 -0.415 1.901
H -0.420 -2.107 1.161
H 1.150 1.289 1.452
C -0.353 -0.024 0.546
H 1.265 1.743 -0.703
C 0.474 -0.259 -0.703
H 1.351 -2.466 -2.489
H -1.684 -1.080 1.854
N 0.575 -1.458 -1.137
H 2.141 0.592 -1.750
H -1.785 -1.609 0.168
C -1.104 -1.287 0.954
H -2.051 0.836 -0.507
C 0.590 0.383 1.686
H 0.009 0.578 2.587
C 1.174 0.887 -1.360